Vibrations, calculated (isolated molecules, harmonic)

**O=C(O)CS(=O)(=O)c1ccc(CC[C@@H]2CCCN2)s1, C12H17NO4S2**

Frequencies (harmonic, cm-1): 9, 16, 33, 42, 52, 59, 68, 99, 106, 133, 155, 175, 199, 248, 280, 301, 311, 339, 406, 419, 430, 449, 481, 528, 541, 580, 587, 604, 628, 641, 660, 676, 715, 760, 783, 818, 829, 842, 868, 895, 908, 916, 920, 926, 932, 976, 996, 1025, 1026, 1048, 1090, 1097, 1110, 1111, 1138, 1160, 1193, 1199, 1222, 1226, 1228, 1258, 1264, 1269, 1291, 1304, 1325, 1344, 1351, 1361, 1375, 1385, 1386, 1399, 1417, 1451, 1464, 1479, 1483, 1492, 1496, 1505, 1521, 1572, 1811, 3016, 3024, 3040, 3052, 3054, 3067, 3070, 3092, 3096, 3109, 3110, 3124, 3168, 3216, 3235, 3455, 3768
Zero-point energy: 759.1 kJ/mol
Entropy at 298.15 K (vibrations below 60 cm^-1 counted as 60): 603.9 J/(mol K)
Rotational constants (GHz): 0.537, 0.184, 0.155

**C[C@@H](S[C@@H](N)P(C)C)c1cnc(/C(F)=N/OC#N)cn1, C11H15FN5OPS**

Frequencies (harmonic, cm-1): 7, 17, 29, 37, 50, 60, 72, 80, 112, 145, 154, 167, 176, 190, 213, 224, 227, 243, 258, 269, 286, 293, 327, 341, 356, 384, 412, 416, 460, 483, 491, 553, 596, 612, 639, 662, 689, 692, 722, 730, 746, 810, 815, 833, 869, 880, 893, 919, 924, 940, 966, 970, 996, 1044, 1067, 1087, 1103, 1116, 1150, 1156, 1206, 1223, 1234, 1274, 1315, 1316, 1329, 1347, 1361, 1376, 1413, 1420, 1463, 1466, 1473, 1481, 1496, 1504, 1522, 1576, 1619, 1670, 1708, 2306, 3026, 3029, 3040, 3041, 3076, 3113, 3114, 3116, 3137, 3140, 3148, 3192, 3202, 3481, 3570
Zero-point energy: 685.9 kJ/mol
Entropy at 298.15 K (vibrations below 60 cm^-1 counted as 60): 658.5 J/(mol K)
Rotational constants (GHz): 0.604, 0.109, 0.097

**C[C@@H](S[C@@H](N)P(C)C)c1cnc(/C(F)=N\OC#N)cn1, C11H15FN5OPS**

Frequencies (harmonic, cm-1): 14, 22, 30, 38, 47, 71, 77, 84, 112, 144, 153, 161, 181, 195, 210, 220, 228, 235, 249, 268, 275, 302, 314, 337, 341, 390, 412, 425, 452, 481, 511, 535, 587, 636, 651, 656, 681, 695, 703, 732, 755, 762, 819, 826, 852, 881, 917, 920, 930, 947, 969, 972, 995, 1046, 1077, 1088, 1096, 1105, 1158, 1184, 1200, 1211, 1244, 1263, 1313, 1320, 1334, 1335, 1369, 1377, 1411, 1422, 1462, 1467, 1475, 1477, 1496, 1503, 1513, 1577, 1615, 1637, 1702, 2306, 3021, 3033, 3035, 3050, 3094, 3122, 3124, 3126, 3128, 3128, 3147, 3185, 3212, 3468, 3560
Zero-point energy: 685.5 kJ/mol
Entropy at 298.15 K (vibrations below 60 cm^-1 counted as 60): 656.7 J/(mol K)
Rotational constants (GHz): 0.564, 0.124, 0.115